Bonds broken and formed (calculated, isolated molecules, 298.15 K, bond dissociation enthalpies in kJ/mol, from a machine-learned potential, ±1.9 kJ/mol):

C=CC(=C)CC + methane (C) -> isoprene (C=CC(=C)C) + ethane (CC); broken C-C in C=CC(=C)CC 379.9, C-H in methane (C) 438.0; formed C-C in isoprene (C=CC(=C)C) 387.3, C-H in ethane (CC) 422.8; ΔH 817.9 - 810.1 = 7.8 kJ/mol

C=CC(=C)CC#N + hydrogen chloride (Cl) -> C=CC(=C)Cl + acetonitrile (CC#N); broken C-C in C=CC(=C)CC#N 354.9, Cl-H in hydrogen chloride (Cl) 431.1; formed C-Cl in C=CC(=C)Cl 360.6, C-H in acetonitrile (CC#N) 403.1; ΔH 786.0 - 763.7 = 22.3 kJ/mol

C=CC(=C)CC(C)=O + chloromethane (CCl) -> methane (C) + C=CC(=C)CC(=O)CCl; broken H-C in C=CC(=C)CC(C)=O 402.9, C-Cl in chloromethane (CCl) 349.7; formed H-C in methane (C) 438.0, C-Cl in C=CC(=C)CC(=O)CCl 319.1; ΔH 752.6 - 757.1 = -4.5 kJ/mol

C=CC(=C)CF + methane (C) -> isoprene (C=CC(=C)C) + fluoromethane (CF); broken C-C in C=CC(=C)CF 387.0, C-H in methane (C) 438.0; formed C-C in isoprene (C=CC(=C)C) 387.3, C-H in fluoromethane (CF) 422.7; ΔH 825.0 - 810.0 = 15.0 kJ/mol

C=CC(=C)NC(C)=O + methane (C) -> ethane (CC) + C=CC(=C)NC=O; broken C-C in C=CC(=C)NC(C)=O 367.2, C-H in methane (C) 438.0; formed C-C in ethane (CC) 376.5, C-H in C=CC(=C)NC=O 392.7; ΔH 805.2 - 769.2 = 36.0 kJ/mol